Computed geometry (isolated molecules, Å, at the energy minimum)

25
C10H8F3NO3
H -2.909 0.919 2.590
O 2.421 -1.143 -0.573
O 2.809 0.867 -1.495
C -0.279 -0.339 0.874
C -1.600 -0.014 1.167
H 1.742 -0.172 1.634
C -1.887 0.661 2.347
C 0.694 0.041 1.795
H -2.398 -0.278 0.487
C 0.303 0.715 2.946
H 0.442 -0.529 -2.484
C 1.268 -1.971 -0.322
C 0.051 -1.049 -0.414
F -0.659 1.296 -3.587
H 1.393 -2.416 0.660
N -0.961 1.029 3.235
H -0.825 -1.594 -0.759
C 0.559 -0.085 -1.492
F -2.012 0.539 -2.107
O 0.011 1.217 -1.467
C -1.017 1.418 -2.307
F -1.482 2.631 -2.110
C 2.056 -0.008 -1.211
H 1.046 1.019 3.672
H 1.236 -2.755 -1.078

Structure: O=C1OC[C@@H](c2ccncc2)[C@H]1OC(F)(F)F

41
C12H19F3N2O3S2
F -2.042 2.788 0.501
C -0.376 1.097 0.809
H 0.922 0.930 -3.568
F -1.748 2.063 2.488
F -2.748 0.829 1.016
H 0.856 -2.153 0.254
H 2.593 -0.000 -2.113
H -0.620 -2.780 4.154
H 0.364 2.850 1.556
C -0.866 -2.243 -1.957
C -0.999 1.211 -1.712
H -1.721 -1.643 -2.268
C 0.402 -1.440 -2.118
C 0.134 0.156 1.964
H 1.889 2.271 -2.983
H -1.248 0.535 -2.536
C 0.785 -0.391 -1.037
S 1.799 -0.421 1.584
H 2.266 1.169 -0.846
O 1.156 -1.657 -3.041
C 0.074 -2.083 3.689
C 1.802 0.583 -1.641
N -0.045 2.177 -2.225
C -1.753 1.688 1.200
O -2.029 -0.660 3.251
C -0.496 0.334 -0.543
S -0.932 -1.216 2.521
C 1.455 -1.273 0.031
H 0.451 -1.384 4.430
H 0.184 2.819 -1.476
C 1.170 1.513 -2.678
N 0.501 2.264 0.740
H -1.249 -0.430 -0.351
H -1.920 1.722 -1.452
H -1.039 -2.540 -0.924
O -1.183 -2.095 1.411
H 0.881 -2.605 3.189
H 1.465 1.958 0.757
H 0.237 0.767 2.863
H 2.429 -1.598 -0.335
H -0.801 -3.114 -2.602

Structure: CC(=O)[C@@]12CCNC[C@@H]1[C@@](N)(C(F)(F)F)[C@@H](S(C)(=O)=O)SC2

41
C12H19F3N2O3S2
S 0.023 0.286 3.003
H -0.383 -1.159 -3.230
O -0.255 1.625 2.565
H -3.140 1.927 -0.855
N 0.767 -2.215 -0.288
C 1.301 1.267 -0.214
N -2.309 1.442 -1.163
F -2.210 -1.638 1.625
H 0.988 0.865 4.992
H -0.936 3.017 -0.750
H 1.144 -1.553 2.170
C 0.728 -0.696 1.634
O 2.544 -0.164 -2.154
H -1.467 1.229 0.777
H -1.133 -0.915 -1.351
C 1.397 0.362 4.117
F -1.788 -2.900 -0.049
C 0.444 0.540 -1.249
F -0.708 -3.163 1.797
H -1.722 3.063 -2.332
C -1.298 2.396 -1.582
O -0.999 -0.476 3.653
H 1.007 -0.717 -4.241
S 2.153 0.184 0.957
H 2.112 1.793 -0.715
C -0.687 -0.288 -0.578
C 1.337 -0.279 -2.195
H 2.207 0.936 3.682
C -0.162 1.608 -2.200
C 0.701 -1.122 -3.277
C -1.231 -2.239 0.971
C -0.116 -1.305 0.453
H 1.701 -1.821 -0.326
H 1.094 -2.132 -3.191
C -1.812 0.620 -0.064
H 0.645 2.270 -2.522
H 1.705 -0.646 4.382
H -0.559 1.111 -3.087
H 0.710 1.980 0.356
H 0.847 -3.104 0.192
H -2.639 0.011 0.285

Structure: CC(=O)[C@@]12CCNC[C@@H]1[C@](N)(C(F)(F)F)[C@H](S(C)(=O)=O)SC2

41
C12H19F3N2O3S2
C -0.451 -2.113 -1.244
O 0.930 -2.432 1.361
H -0.820 1.904 -0.812
H -0.482 -2.808 -0.413
O -2.164 2.606 2.304
H -2.211 0.148 -1.880
C -0.154 -0.682 -0.735
N 0.557 -2.584 -2.184
H 3.267 -1.173 -0.640
C -1.842 -0.669 1.269
O -3.490 2.371 0.211
C 1.254 -0.557 -0.095
C -1.676 4.205 0.321
H -0.688 4.402 0.725
C 1.464 -1.358 1.202
C -0.978 1.512 0.199
H 2.624 1.045 0.458
C -1.365 0.012 -0.029
H 2.599 -1.607 2.972
C 2.275 -1.156 -1.100
H 2.611 -2.871 -2.353
N -2.491 -0.107 -0.943
H 2.334 -0.475 -1.956
H -1.422 -2.127 -1.730
F -0.988 -0.520 2.282
F -3.005 -0.136 1.657
H 0.534 -2.024 -3.028
C 1.890 -2.543 -1.605
H 1.917 -3.262 -0.786
H 3.404 -0.588 1.757
S -2.244 2.627 0.877
H -3.247 0.505 -0.663
C 2.449 -0.839 2.220
H 1.604 1.392 -0.930
F -2.046 -1.970 1.098
H -2.403 4.908 0.722
H 2.056 0.061 2.693
H -0.060 -0.079 -1.654
H -1.686 4.234 -0.765
C 1.620 0.921 0.056
S 0.524 1.826 1.160

Structure: CC(=O)[C@@]12CCNC[C@H]1[C@@](N)(C(F)(F)F)[C@@H](S(C)(=O)=O)SC2

27
C9H16OS
S -1.038 0.580 1.659
H -0.387 -2.279 -0.507
H -1.362 -0.623 -1.203
C 1.976 -0.523 1.289
C -2.269 1.235 -0.616
H 2.613 0.350 1.153
H 1.037 -2.834 0.358
C -2.625 0.779 0.791
H -3.108 1.095 -1.297
C -1.059 0.410 -1.035
H 2.529 -1.478 -1.147
C 0.283 -2.047 0.319
H 1.463 -0.434 2.247
H -0.609 0.796 -1.948
H 1.097 -0.944 -2.026
C -0.042 0.474 0.105
C 0.685 1.813 0.072
C 0.981 -0.701 0.137
O 0.674 2.571 -0.868
H 2.627 -1.397 1.339
H -0.288 -2.073 1.246
H 1.216 2.077 1.001
H 2.233 0.245 -1.385
H -2.008 2.293 -0.610
H -3.227 1.503 1.335
H -3.144 -0.178 0.778
C 1.753 -0.714 -1.186

Structure: CC(C)(C)[C@@]1(C=O)CCCS1

17
C7H9N
H 0.131 2.873 1.143
H 0.656 0.397 2.884
H -0.476 2.281 -1.435
N 0.098 -0.420 0.280
C 0.232 1.817 1.360
H 0.691 2.167 3.387
C 0.543 1.437 2.606
C -0.173 -0.968 -0.947
C 0.009 0.951 0.226
H 0.324 -0.948 1.102
C -0.441 0.071 -1.807
H -0.693 -0.035 -2.848
H 0.850 -2.852 -1.013
H -0.442 -2.657 -2.193
C -0.146 -2.438 -1.171
H -0.835 -2.957 -0.503
C -0.327 1.279 -1.071

Structure: C=Cc1ccc(C)[nH]1